Geometry (computed, isolated molecules, Å, at the energy minimum):

c1cc(SC[C@@H]2CCC[C@@H]3CCCC[C@H]32)c2c(n1)CCC2, C19H27NS:

Rotational constants (GHz): 0.571, 0.142, 0.129

48
C19H27NS
C -0.3307 -1.9524 -1.1324
C 0.2836 4.3896 3.9439
H -3.3422 -1.4919 -2.8078
C 1.8091 1.3082 0.7934
C -1.2553 -1.6918 -2.3325
H 1.4590 5.7087 2.6124
H 1.2747 -1.3910 1.0147
C 0.2205 -1.2649 1.2480
C -2.1160 -1.0102 0.3840
H 0.7460 2.4183 4.7857
S 0.0910 -0.0362 2.5668
H -0.5942 4.7801 3.4283
H 1.9000 0.4322 0.1695
H 0.6472 -3.4032 -4.6829
H -2.3494 -2.0077 0.7755
C 0.2286 2.8478 3.9230
H 3.1257 2.4498 -0.4470
C -0.9810 -2.6853 -3.4576
H 1.3471 -0.8877 -1.9453
C -0.6341 -0.9719 0.0136
H 0.6949 -1.6806 -4.3482
H -0.3954 0.0379 -0.3415
N 2.4821 3.6069 1.1281
C 1.0104 1.3174 1.9418
C 0.4734 -2.6567 -3.9064
H 1.2528 -3.9103 -2.3470
C 1.5442 4.7651 3.1471
H -2.9893 -2.7210 -1.6037
H 1.8087 -2.1108 -0.7704
H -1.2328 -3.6912 -3.1033
H 2.4203 4.8334 3.7969
C -2.7249 -1.7099 -1.9333
H -4.0600 -0.7715 -0.5163
C 1.7110 3.5977 2.2126
C 2.5081 2.4576 0.4425
H -1.6448 -2.4734 -4.2989
C 1.4023 -2.8938 -2.7238
H -0.7902 2.4598 3.9348
H -1.0185 -0.6844 -2.7042
C 1.1274 -1.9038 -1.5965
H -2.3089 -0.2996 1.1883
C -3.0108 -0.7236 -0.8117
C 0.9653 2.5097 2.6589
H -0.1152 -2.1920 1.7182
H 2.4452 -2.8230 -3.0366
H -0.5420 -2.9693 -0.7678
H -2.8266 0.2948 -1.1667
H 0.2833 4.7942 4.9536

c1cc(SC[C@@H]2CCC[C@H]3CCS[C@H]3O2)c2cccnc2c1, C18H21NOS2:

Rotational constants (GHz): 0.441, 0.151, 0.136

43
C18H21NOS2
C -0.9937 -2.6330 -1.5395
C -1.7574 -1.3758 -1.9591
C -1.2321 -0.7187 -3.2421
C 0.0561 2.8590 2.5711
C -2.0179 0.5495 -3.5701
H -1.6674 -3.3168 -1.0228
H -1.8701 0.8252 -4.6152
H 2.7924 -0.0231 -0.8474
H -0.6513 -3.1502 -2.4373
H -1.7811 1.5577 -1.6503
H -1.7857 -0.6595 -1.1335
S 2.3415 -0.9242 1.3447
H 0.8890 -3.1854 -0.6297
H -0.4807 3.7347 2.9049
H 0.6513 -0.4024 -4.2601
C -0.0768 1.0045 5.6194
C 1.2484 1.5845 0.8935
O 1.1377 -1.0984 -2.4841
C 0.9469 0.6356 3.1023
H 1.6115 -1.3033 3.8079
C 1.4504 0.5411 1.7670
C 0.2536 1.8092 3.4993
N -0.2498 1.9782 4.7555
S 0.3380 1.4809 -2.8168
C 0.2597 -0.3134 -3.2495
H -0.4841 1.1655 6.6104
H 1.6157 1.5400 -0.1203
H 2.9346 -1.7718 -0.7344
H 0.6888 -0.9634 6.0857
H -2.7976 -1.6374 -2.1634
H -3.0870 0.4051 -3.4051
H -0.1345 -2.1951 0.3960
C -1.4612 1.6609 -2.6867
C 0.1997 -2.3377 -0.6330
C 1.1003 -0.3868 4.0675
C 2.3125 -0.9197 -0.4572
H 0.3979 3.5344 0.5801
H 0.3357 -0.2028 -0.8172
C 0.5428 2.7389 1.2980
C 0.5904 -0.2033 5.3246
C 0.9306 -1.0815 -1.0708
H -1.7370 2.6511 -3.0405
H -1.3599 -1.4523 -4.0420

c1cc(SCC2CCCCC2)ccn1, C12H17NS:

Rotational constants (GHz): 1.195, 0.309, 0.284

31
C12H17NS
H -0.2452 -2.9678 0.2475
C 3.6956 3.0099 0.0965
H -2.9909 -2.6127 -1.0288
C -0.8672 -0.2532 0.0659
H -1.7713 -3.4883 0.9397
H 4.4229 3.6689 -0.3599
H -1.0090 0.4676 -1.9616
C -1.3111 -2.7280 0.3072
C 1.9171 1.3311 1.2664
H -2.1394 1.3714 0.6835
C -1.4671 -0.3000 -1.3367
H -1.0202 -1.3313 1.9332
H -1.7574 -1.6862 -2.9626
S -0.2542 2.4960 -0.0687
H 1.2691 0.6309 1.7710
H -1.7539 -3.7465 -1.5450
H -0.8044 1.0871 1.7829
C -1.3018 -1.6763 -1.9717
H -0.2362 -1.8816 -2.1115
N 4.1787 2.1118 0.9627
C 2.3564 3.1288 -0.2362
C 1.4289 2.2713 0.3619
H -2.5347 -0.0604 -1.2660
H 2.0357 3.8760 -0.9490
C 3.2839 1.2987 1.5236
C -1.4756 -1.3499 0.9397
H 0.2089 -0.4399 -0.0180
H 3.6752 0.5719 2.2245
H -2.5421 -1.1381 1.0763
C -1.0813 1.1040 0.7279
C -1.9093 -2.7652 -1.0946

c1cc(SC[C@@H]2CO[C@@H]3OCC[C@@H]3C2)cnn1, C12H16N2O2S:

Rotational constants (GHz): 0.993, 0.197, 0.190

33
C12H16N2O2S
H 0.4071 1.6223 0.2611
H -3.0971 2.9030 0.8583
C -2.7926 0.3906 -0.1827
H -0.4247 1.5920 -1.2863
H 1.3878 -1.6001 -1.5725
O -3.2091 1.0500 -1.3717
H 1.1704 0.0024 -2.2493
H -1.0441 -2.0789 -1.3653
C 3.0224 -1.0670 0.7486
H -3.8806 2.9989 -1.3848
H 4.5722 0.1826 1.6027
H 1.5951 -2.6345 0.2990
C 1.2309 -0.5526 -1.3109
H -1.6083 1.0971 1.4788
C -0.0448 -0.3547 -0.5023
H -1.3526 -0.5481 -2.2073
H 0.0610 -0.8375 0.4736
C -2.9482 2.4508 -1.2580
H -3.6412 0.2812 0.4968
S 2.7287 0.0857 -0.5320
C -0.3792 1.1168 -0.3004
C -2.3257 2.6656 0.1262
H 2.3556 -4.0143 2.2155
H -1.5899 3.4680 0.1309
H -2.2670 2.7409 -2.0597
C 2.8144 -3.0555 2.0158
N 4.3932 -1.5364 2.6786
N 3.7796 -2.7105 2.8593
C 2.3879 -2.2788 0.9393
O -2.4036 -0.9132 -0.4651
C -1.2105 -1.0117 -1.2253
C 4.0309 -0.7521 1.6761
C -1.7181 1.2980 0.4131